## Bond dissociation enthalpies, calculated (gas phase, 298.15 K, some bonds left out, from a machine-learned potential, ±2 kJ/mol)

### CC(C)(C)N1CCC(Cc2ccccc2)CC1

| bond | radicals formed | bond dissociation enthalpy (kJ/mol) |
| --- | --- | --- |
| C-N | C[C](C)C + c1ccc(CC2CC[N]CC2)cc1 | 317.1 |
| C-C | CC(C)(C)N1CC[CH]CC1 + [CH2]c1ccccc1 | 325.7 |
| C-C | [CH3] + C[C](C)N1CCC(Cc2ccccc2)CC1 | 338.0 |
| C-H | CC(C)(C)N1CCC([CH]c2ccccc2)CC1 + [H] | 370.3 |
| C-H | CC(C)(C)N1[CH]CC(Cc2ccccc2)CC1 + [H] | 381.4 |
| C-H | CC(C)(C)N1CC[C](Cc2ccccc2)CC1 + [H] | 409.0 |
| C-H | CC(C)(C)N1C[CH]C(Cc2ccccc2)CC1 + [H] | 420.8 |
| C-H | [CH2]C(C)(C)N1CCC(Cc2ccccc2)CC1 + [H] | 422.9 |
| C-C | [CH2]C1CCN(C(C)(C)C)CC1 + [c]1ccccc1 | 433.1 |
| C-H | CC(C)(C)N1CCC(Cc2[c]cccc2)CC1 + [H] | 470.0 |
| C-H | CC(C)(C)N1CCC(Cc2c[c]ccc2)CC1 + [H] | 470.3 |
| C-H | CC(C)(C)N1CCC(Cc2cc[c]cc2)CC1 + [H] | 472.1 |

### CC(C)(C)N1CCC(F)CC1

| bond | radicals formed | bond dissociation enthalpy (kJ/mol) |
| --- | --- | --- |
| C-N | C[C](C)C + FC1CC[N]CC1 | 316.9 |
| C-C | [CH3] + C[C](C)N1CCC(F)CC1 | 337.6 |
| C-H | CC(C)(C)N1[CH]CC(F)CC1 + [H] | 382.0 |
| C-H | CC(C)(C)N1CC[C](F)CC1 + [H] | 412.1 |
| C-H | [CH2]C(C)(C)N1CCC(F)CC1 + [H] | 423.2 |
| C-H | CC(C)(C)N1C[CH]C(F)CC1 + [H] | 423.4 |
| C-F | CC(C)(C)N1CC[CH]CC1 + [F] | 483.6 |

### CC(C)(C)N1CCC(N)CC1

| bond | radicals formed | bond dissociation enthalpy (kJ/mol) |
| --- | --- | --- |
| C-N | C[C](C)C + NC1CC[N]CC1 | 317.6 |
| C-C | [CH3] + C[C](C)N1CCC(N)CC1 | 338.1 |
| C-N | CC(C)(C)N1CC[CH]CC1 + [NH2] | 363.2 |
| C-H | CC(C)(C)N1[CH]CC(N)CC1 + [H] | 381.0 |
| C-H | CC(C)(C)N1CC[C](N)CC1 + [H] | 382.1 |
| N-H | CC(C)(C)N1CCC([NH])CC1 + [H] | 420.9 |
| C-H | [CH2]C(C)(C)N1CCC(N)CC1 + [H] | 423.1 |
| C-H | CC(C)(C)N1C[CH]C(N)CC1 + [H] | 424.1 |

### CC(C)(C)N1CCC(O)CC1

| bond | radicals formed | bond dissociation enthalpy (kJ/mol) |
| --- | --- | --- |
| C-N | C[C](C)C + OC1CC[N]CC1 | 316.8 |
| C-C | [CH3] + C[C](C)N1CCC(O)CC1 | 338.3 |
| C-H | CC(C)(C)N1[CH]CC(O)CC1 + [H] | 378.3 |
| C-H | CC(C)(C)N1CC[C](O)CC1 + [H] | 394.6 |
| C-O | CC(C)(C)N1CC[CH]CC1 + [OH] | 401.8 |
| C-H | CC(C)(C)N1C[CH]C(O)CC1 + [H] | 421.4 |
| C-H | [CH2]C(C)(C)N1CCC(O)CC1 + [H] | 423.0 |
| O-H | CC(C)(C)N1CCC([O])CC1 + [H] | 442.0 |

### CC(C)(C)N1CCC([N+](=O)[O-])CC1

| bond | radicals formed | bond dissociation enthalpy (kJ/mol) |
| --- | --- | --- |
| C-N | CC(C)(C)N1CC[CH]CC1 + O=[N+][O-] | 264.3 |
| C-N | C[C](C)C + O=[N+]([O-])C1CC[N]CC1 | 322.5 |
| C-C | [CH3] + C[C](C)N1CCC([N+](=O)[O-])CC1 | 340.4 |
| C-H | CC(C)(C)N1[CH]CC([N+](=O)[O-])CC1 + [H] | 381.5 |
| C-H | [CH2]C(C)(C)N1CCC([N+](=O)[O-])CC1 + [H] | 423.3 |

### CC(C)(C)N1CCC(c2ccccc2)CC1

| bond | radicals formed | bond dissociation enthalpy (kJ/mol) |
| --- | --- | --- |
| C-N | C[C](C)C + c1ccc(C2CC[N]CC2)cc1 | 317.5 |
| C-C | [CH3] + C[C](C)N1CCC(c2ccccc2)CC1 | 338.2 |
| C-H | CC(C)(C)N1CC[C](c2ccccc2)CC1 + [H] | 370.3 |
| C-H | CC(C)(C)N1[CH]CC(c2ccccc2)CC1 + [H] | 381.8 |
| C-H | CC(C)(C)N1C[CH]C(c2ccccc2)CC1 + [H] | 419.2 |
| C-H | [CH2]C(C)(C)N1CCC(c2ccccc2)CC1 + [H] | 422.9 |
| C-C | CC(C)(C)N1CC[CH]CC1 + [c]1ccccc1 | 428.2 |
| C-H | CC(C)(C)N1CCC(c2[c]cccc2)CC1 + [H] | 468.4 |
| C-H | CC(C)(C)N1CCC(c2c[c]ccc2)CC1 + [H] | 469.8 |
| C-H | CC(C)(C)N1CCC(c2cc[c]cc2)CC1 + [H] | 472.0 |

### CC(C)(C)N1CCCCC1

| bond | radicals formed | bond dissociation enthalpy (kJ/mol) |
| --- | --- | --- |
| C-N | C[C](C)C + C1CC[N]CC1 | 315.5 |
| C-C | [CH3] + C[C](C)N1CCCCC1 | 337.7 |
| C-H | CC(C)(C)N1[CH]CCCC1 + [H] | 382.0 |
| C-H | CC(C)(C)N1CC[CH]CC1 + [H] | 414.8 |
| C-H | CC(C)(C)N1C[CH]CCC1 + [H] | 419.4 |
| C-H | [CH2]C(C)(C)N1CCCCC1 + [H] | 422.9 |

### CC(C)C1CCN(C#N)CC1

| bond | radicals formed | bond dissociation enthalpy (kJ/mol) |
| --- | --- | --- |
| C-C | C[CH]C + N#CN1CC[CH]CC1 | 360.6 |
| C-C | [CH3] + C[CH]C1CCN(C#N)CC1 | 365.5 |
| C-H | CC(C)C1C[CH]N(C#N)CC1 + [H] | 395.6 |
| C-H | C[C](C)C1CCN(C#N)CC1 + [H] | 404.8 |
| C-H | CC(C)[C]1CCN(C#N)CC1 + [H] | 407.3 |
| C-H | CC(C)C1[CH]CN(C#N)CC1 + [H] | 420.5 |
| C-H | [CH2]C(C)C1CCN(C#N)CC1 + [H] | 424.8 |
| C-N | CC(C)C1CC[N]CC1 + [C]#N | 465.8 |